# Tautomers (calculated, gas phase, 298.15 K, ±1.4 to 3 kJ/mol)

{"tautomer_a": "N#Cc1ccc(CC(=O)OP(=O)(O)O)cc1", "tautomer_b": "N#Cc1ccc(C=C(O)OP(=O)(O)O)cc1", "delta_h_a_to_b_kj_per_mol": 70, "delta_g_a_to_b_kj_per_mol": 67}
{"tautomer_a": "C=CCC(=O)Nc1cccc(N(C)C)c1", "tautomer_b": "C=CC=C(O)Nc1cccc(N(C)C)c1", "delta_h_a_to_b_kj_per_mol": 82, "delta_g_a_to_b_kj_per_mol": 81}
{"tautomer_a": "C=CCC(=O)Nc1cccc(N(C)C)c1", "tautomer_b": "C=CCC(O)=Nc1cccc(N(C)C)c1", "delta_h_a_to_b_kj_per_mol": 52, "delta_g_a_to_b_kj_per_mol": 52}
{"tautomer_a": "COc1c[nH]c2cc(C=O)ccc12", "tautomer_b": "COC1=C2C=CC(C=O)C=C2N=C1", "delta_h_a_to_b_kj_per_mol": 142, "delta_g_a_to_b_kj_per_mol": 141}
{"tautomer_a": "COc1c[nH]c2cc(C=O)ccc12", "tautomer_b": "COC1=c2ccc(=CO)cc2N=C1", "delta_h_a_to_b_kj_per_mol": 117, "delta_g_a_to_b_kj_per_mol": 118}
{"tautomer_a": "CC(=O)Nc1ccc(C(C)(C)C)[nH]1", "tautomer_b": "CC(O)=Nc1ccc(C(C)(C)C)[nH]1", "delta_h_a_to_b_kj_per_mol": 45, "delta_g_a_to_b_kj_per_mol": 48}
{"tautomer_a": "CC(=O)Nc1ccc(C(C)(C)C)[nH]1", "tautomer_b": "CC(O)=NC1=NC(C(C)(C)C)=CC1", "delta_h_a_to_b_kj_per_mol": 50, "delta_g_a_to_b_kj_per_mol": 53}
{"tautomer_a": "CC(=O)Nc1ccc(C(C)(C)C)[nH]1", "tautomer_b": "C=C(O)N=C1CC=C(C(C)(C)C)N1", "delta_h_a_to_b_kj_per_mol": 125, "delta_g_a_to_b_kj_per_mol": 128}
{"tautomer_a": "CC(=O)Nc1ccc(C(C)(C)C)[nH]1", "tautomer_b": "C=C(O)NC1=NC(C(C)(C)C)=CC1", "delta_h_a_to_b_kj_per_mol": 111, "delta_g_a_to_b_kj_per_mol": 115}
{"tautomer_a": "C=CC=CC(=O)CCC=C", "tautomer_b": "C=CC=CC(O)=CCC=C", "delta_h_a_to_b_kj_per_mol": 31, "delta_g_a_to_b_kj_per_mol": 33}
{"tautomer_a": "O=[N+]([O-])c1ccc(O)cn1", "tautomer_b": "O=C1C=CC([N+](=O)[O-])=NC1", "delta_h_a_to_b_kj_per_mol": 84, "delta_g_a_to_b_kj_per_mol": 81}
{"tautomer_a": "O=C(CO)Cc1ccco1", "tautomer_b": "OC=C(O)Cc1ccco1", "delta_h_a_to_b_kj_per_mol": 36, "delta_g_a_to_b_kj_per_mol": 38}
{"tautomer_a": "O=C(CO)Cc1ccco1", "tautomer_b": "OCC(O)=Cc1ccco1", "delta_h_a_to_b_kj_per_mol": 23, "delta_g_a_to_b_kj_per_mol": 25}
{"tautomer_a": "O=C(CO)Cc1ccco1", "tautomer_b": "O=CC(O)Cc1ccco1", "delta_h_a_to_b_kj_per_mol": 14, "delta_g_a_to_b_kj_per_mol": 15}
{"tautomer_a": "CC(=O)Nc1cccc(NC(=O)C[N+](=O)[O-])c1", "tautomer_b": "CC(O)=Nc1cccc(N=C(O)C[N+](=O)[O-])c1", "delta_h_a_to_b_kj_per_mol": 93, "delta_g_a_to_b_kj_per_mol": 98}
{"tautomer_a": "CC(=O)Nc1cccc(NC(=O)C[N+](=O)[O-])c1", "tautomer_b": "CC(=O)Nc1cccc(NC(O)=C=[N+]([O-])O)c1", "delta_h_a_to_b_kj_per_mol": 233, "delta_g_a_to_b_kj_per_mol": 231}
{"tautomer_a": "CC(=O)Nc1cccc(NC(=O)C[N+](=O)[O-])c1", "tautomer_b": "C=C(O)Nc1cccc(NC(=O)C[N+](=O)[O-])c1", "delta_h_a_to_b_kj_per_mol": 105, "delta_g_a_to_b_kj_per_mol": 107}
{"tautomer_a": "CC(=O)Nc1cccc(NC(=O)C[N+](=O)[O-])c1", "tautomer_b": "C=C(O)Nc1cccc(NC(O)=C[N+](=O)[O-])c1", "delta_h_a_to_b_kj_per_mol": 143, "delta_g_a_to_b_kj_per_mol": 148}
{"tautomer_a": "CCC(=O)C1CS1", "tautomer_b": "CC=C(O)C1CS1", "delta_h_a_to_b_kj_per_mol": 31, "delta_g_a_to_b_kj_per_mol": 33}
{"tautomer_a": "CCC(=O)C1CS1", "tautomer_b": "CCC(O)=C1CS1", "delta_h_a_to_b_kj_per_mol": 77, "delta_g_a_to_b_kj_per_mol": 76}
{"tautomer_a": "O=C(CC(F)(F)F)NCCO", "tautomer_b": "OCCNC(O)=CC(F)(F)F", "delta_h_a_to_b_kj_per_mol": 86, "delta_g_a_to_b_kj_per_mol": 85}
{"tautomer_a": "O=C(CC(F)(F)F)NCCO", "tautomer_b": "OCCN=C(O)CC(F)(F)F", "delta_h_a_to_b_kj_per_mol": 52, "delta_g_a_to_b_kj_per_mol": 52}
{"tautomer_a": "CC(=O)OC1CCCCC1C(F)(F)F", "tautomer_b": "C=C(O)OC1CCCCC1C(F)(F)F", "delta_h_a_to_b_kj_per_mol": 112, "delta_g_a_to_b_kj_per_mol": 115}
{"tautomer_a": "O=CC1CCCC1[N+](=O)[O-]", "tautomer_b": "O=CC1CCCC1=[N+]([O-])O", "delta_h_a_to_b_kj_per_mol": 39, "delta_g_a_to_b_kj_per_mol": 39}
{"tautomer_a": "O=CC1CCCC1[N+](=O)[O-]", "tautomer_b": "O=[N+]([O-])C1CCCC1=CO", "delta_h_a_to_b_kj_per_mol": 15, "delta_g_a_to_b_kj_per_mol": 20}
{"tautomer_a": "O=CC1CCCC1[N+](=O)[O-]", "tautomer_b": "[O-][N+](O)=C1CCCC1=CO", "delta_h_a_to_b_kj_per_mol": 49, "delta_g_a_to_b_kj_per_mol": 50}